Conformers (computed, isolated molecules, atoms numbered as in the SMILES, hydrogens last, ±0.004 eV)

CCCc1cccc(C)c1

conformer: shape | ΔE (eV)
- 1: C1-C2-C3-C4 180°; C2-C3-C4-C5 -89° | 0.000
- 2: C1-C2-C3-C4 -64°; C2-C3-C4-C5 -74° | 0.001
- 3: C1-C2-C3-C4 -179°; C2-C3-C4-C5 -3° | 0.048

COC(=O)[C@H]1C[C@H](NCc2ccc3cc(C=O)ccc3c2)CN1

- 1: C1-O2-C3-O4 1°; O2-C3-C5-C6 62°; C6-C7-N8-C9 59°; C7-N8-C9-C10 70°; N8-C9-C10-C11 -151° | 0.000
- 2: C1-O2-C3-O4 1°; O2-C3-C5-C6 80°; C6-C7-N8-C9 73°; C7-N8-C9-C10 -94°; N8-C9-C10-C11 148°; hydrogen bond N23-H···O4 2.25 Å | 0.027
- 3: C1-O2-C3-O4 1°; O2-C3-C5-C6 75°; C6-C7-N8-C9 72°; C7-N8-C9-C10 173°; N8-C9-C10-C11 -101°; hydrogen bond N23-H···O4 2.19 Å | 0.030
- 4: C1-O2-C3-O4 1°; O2-C3-C5-C6 78°; C6-C7-N8-C9 171°; C7-N8-C9-C10 -179°; N8-C9-C10-C11 -57°; hydrogen bond N23-H···O4 2.23 Å | 0.041
- 5: C1-O2-C3-O4 0°; O2-C3-C5-C6 -138°; C6-C7-N8-C9 70°; C7-N8-C9-C10 59°; N8-C9-C10-C11 -90° | 0.058